Calculated isomers (gas phase, 298.15 K)

C6H8N2O5 (±1 kJ/mol)

isomer                     enthalpy above the lowest of these (kJ/mol)
NC(=O)CC(=O)O/N=C\CC(=O)O  1
NC(=O)CC(=O)O/N=C/CC(=O)O  0

C13H16O (±1 kJ/mol)

isomer                           enthalpy above the lowest of these (kJ/mol)
OC[C@@H]1C[C@H]1/C=C/Cc1ccccc1   9
OC[C@@H]1C[C@@H]1/C=C\Cc1ccccc1  6
OC[C@@H]1C[C@H]1/C=C\Cc1ccccc1   0
OC[C@@H]1C[C@@H]1/C=C/Cc1ccccc1  6

C8H7F3O (±2 kJ/mol)

isomer                            enthalpy above the lowest of these (kJ/mol)
C#C[C@@H]1C[C@@H]1/C=C\OC(F)(F)F  183
C#CC1=CCC[C@@H]1OC(F)(F)F         74
FC(F)(F)[C@@H]1C[C@H]1c1ccco1     0
FC(F)(F)OC1C=CC=CC=C1             0

C12H14O2 (±1 kJ/mol)

isomer                       enthalpy above the lowest of these (kJ/mol)
CC[C@@H](C=O)/C=C/Oc1ccccc1  4
CC[C@@H](C=O)/C=C\Oc1ccccc1  0

C9H10S (±1.9 kJ/mol)

isomer            enthalpy above the lowest of these (kJ/mol)
C=CC/C=C/c1cccs1  137
S=CCCc1ccccc1     75
c1ccc2c(c1)CCSC2  0

C7H13NO2S (±0.9 kJ/mol)

isomer                      enthalpy above the lowest of these (kJ/mol)
CC(=O)N[C@@H]1CCSC[C@H]1O   4
CC(=O)N[C@@H]1CCSC[C@@H]1O  0